# Calculated reaction enthalpies from bond strengths (isolated molecules, 298.15 K, bond dissociation enthalpies in kJ/mol, ±2 kJ/mol)

N#Cc1ccc(CCCN)cc1 + F -> NCCCF + N#Cc1ccccc1
Broken: C-C in N#Cc1ccc(CCCN)cc1 438.2, F-H in F 570.3
Formed: C-F in NCCCF 475.0, C-H in N#Cc1ccccc1 473.4
ΔH = 1008.5 - 948.4 = 60.1 kJ/mol

CN(C)CC=CC(F)(F)F + C -> CC=CC(F)(F)F + CN(C)C
Broken: C-C in CN(C)CC=CC(F)(F)F 398.0, C-H in C 438.0
Formed: C-C in CC=CC(F)(F)F 436.3, C-H in CN(C)C 386.8
ΔH = 836.0 - 823.1 = 12.9 kJ/mol

CSCC(=O)Nc1cccc(S(C)(=O)=O)c1 + Cl -> CSCC(=O)Nc1cc(Cl)cc(S(C)(=O)=O)c1 + [H][H]
Broken: C-H in CSCC(=O)Nc1cccc(S(C)(=O)=O)c1 473.0, Cl-H in Cl 431.1
Formed: C-Cl in CSCC(=O)Nc1cc(Cl)cc(S(C)(=O)=O)c1 402.2, H-H in [H][H] 435.4
ΔH = 904.1 - 837.6 = 66.5 kJ/mol